# Reaction enthalpies from bond strengths (calculated, gas phase, 298.15 K, bond dissociation enthalpies in kcal/mol, machine-learned potential, ±0.5 kcal/mol)

CS(=O)(=O)COCBr + hydrogen chloride (Cl) -> CS(=O)(=O)COCCl + hydrogen bromide (Br); broken C-Br in CS(=O)(=O)COCBr 69.7, Cl-H in hydrogen chloride (Cl) 103.0; formed C-Cl in CS(=O)(=O)COCCl 84.1, Br-H in hydrogen bromide (Br) 87.2; ΔH 172.7 - 171.3 = 1.4 kcal/mol

CS(=O)(=O)COCCN + water (O) -> CS(=O)(=O)COCCO + ammonia (N); broken C-N in CS(=O)(=O)COCCN 87.4, O-H in water (O) 118.6; formed C-O in CS(=O)(=O)COCCO 96.7, N-H in ammonia (N) 107.2; ΔH 206.0 - 203.9 = 2.1 kcal/mol

CS(=O)(=O)COCCO + chloromethane (CCl) -> methanol (CO) + CS(=O)(=O)COCCCl; broken O-C in CS(=O)(=O)COCCO 96.7, C-Cl in chloromethane (CCl) 83.6; formed O-C in methanol (CO) 91.8, C-Cl in CS(=O)(=O)COCCCl 84.1; ΔH 180.3 - 175.9 = 4.4 kcal/mol

CS(=O)(=O)COCCl + hydrogen fluoride (F) -> CS(=O)(=O)COCF + hydrogen chloride (Cl); broken C-Cl in CS(=O)(=O)COCCl 84.1, F-H in hydrogen fluoride (F) 136.3; formed C-F in CS(=O)(=O)COCF 116.6, Cl-H in hydrogen chloride (Cl) 103.0; ΔH 220.4 - 219.6 = 0.8 kcal/mol